Effects of one substituent (computed, gas phase, 298.15 K, machine-learned potential, ±2 kJ/mol)

Bond dissociation enthalpy

| substituent | molecule | product | bond dissociation enthalpy (kJ/mol) |
| --- | --- | --- | --- |
| dimethylamino | CC#C[SiH2]OCN(C)C | CC#C[SiH]OCN(C)C + [H] | 387 |
| trimethylsilyl | CC#C[SiH2]OC[Si](C)(C)C | CC#C[SiH]OC[Si](C)(C)C + [H] | 387 |
| methoxymethyl | CC#C[SiH2]OCCOC | CC#C[SiH]OCCOC + [H] | 387 |
| amino | CC#C[SiH2]OCN | CC#C[SiH]OCN + [H] | 388 |
| H | CC#C[SiH2]OC | CC#C[SiH]OC + [H] | 388 |
| oxiranyl | CC#C[SiH2]OCC1CO1 | CC#C[SiH]OCC1CO1 + [H] | 388 |
| acetamido | CC#C[SiH2]OCNC(C)=O | CC#C[SiH]OCNC(C)=O + [H] | 389 |

Deprotonation enthalpy

| substituent | molecule | product | deprotonation enthalpy (kJ/mol) |
| --- | --- | --- | --- |
| carboxy | CSCC(=O)OCC(=O)O | CS[CH-]C(=O)OCC(=O)O | 1424 |
| methylsulfonyl | CSCC(=O)OCS(C)(=O)=O | CS[CH-]C(=O)OCS(C)(=O)=O | 1437 |
| nitro | CSCC(=O)OC[N+](=O)[O-] | CS[CH-]C(=O)OC[N+](=O)[O-] | 1443 |
| bromo | CSCC(=O)OCBr | CS[CH-]C(=O)OCBr | 1453 |
| cyano | CSCC(=O)OCC#N | CS[CH-]C(=O)OCC#N | 1453 |
| chloro | CSCC(=O)OCCl | CS[CH-]C(=O)OCCl | 1459 |
| carbamoyl | CSCC(=O)OCC(N)=O | CS[CH-]C(=O)OCC(N)=O | 1460 |
| trifluoromethyl | CSCC(=O)OCC(F)(F)F | CS[CH-]C(=O)OCC(F)(F)F | 1463 |
| hydroxymethyl | CSCC(=O)OCCO | CS[CH-]C(=O)OCCO | 1464 |
| formyl | CSCC(=O)OCC=O | CS[CH-]C(=O)OCC=O | 1465 |
| acetamido | CSCC(=O)OCNC(C)=O | CS[CH-]C(=O)OCNC(C)=O | 1465 |
| acetyl | CSCC(=O)OCC(C)=O | CS[CH-]C(=O)OCC(C)=O | 1466 |
| fluoro | CSCC(=O)OCF | CS[CH-]C(=O)OCF | 1468 |
| hydroxy | CSCC(=O)OCO | CS[CH-]C(=O)OCO | 1471 |
| acetoxy | CSCC(=O)OCOC(C)=O | CS[CH-]C(=O)OCOC(C)=O | 1473 |
| mercapto | CSCC(=O)OCS | CS[CH-]C(=O)OCS | 1475 |
| methylthio | CSCOC(=O)CSC | CS[CH-]C(=O)OCSC | 1480 |
| methoxycarbonyl | COC(=O)COC(=O)CSC | COC(=O)COC(=O)[CH-]SC | 1483 |
| methoxy | COCOC(=O)CSC | COCOC(=O)[CH-]SC | 1483 |
| ethynyl | C#CCOC(=O)CSC | C#CCOC(=O)[CH-]SC | 1486 |
| phenyl | CSCC(=O)OCc1ccccc1 | CS[CH-]C(=O)OCc1ccccc1 | 1491 |
| silyl | CSCC(=O)OC[SiH3] | CS[CH-]C(=O)OC[SiH3] | 1491 |
| aminomethyl | CSCC(=O)OCCN | CS[CH-]C(=O)OCCN | 1495 |
| benzyl | CSCC(=O)OCCc1ccccc1 | CS[CH-]C(=O)OCCc1ccccc1 | 1495 |
| vinyl | C=CCOC(=O)CSC | C=CCOC(=O)[CH-]SC | 1498 |
| tert-butyl | CSCC(=O)OCC(C)(C)C | CS[CH-]C(=O)OCC(C)(C)C | 1499 |
| amino | CSCC(=O)OCN | CS[CH-]C(=O)OCN | 1501 |
| dimethylamino | CSCC(=O)OCN(C)C | CS[CH-]C(=O)OCN(C)C | 1501 |
| cyclopropyl | CSCC(=O)OCC1CC1 | CS[CH-]C(=O)OCC1CC1 | 1502 |
| isopropyl | CSCC(=O)OCC(C)C | CS[CH-]C(=O)OCC(C)C | 1503 |
| ethyl | CCCOC(=O)CSC | CCCOC(=O)[CH-]SC | 1505 |
| methyl | CCOC(=O)CSC | CCOC(=O)[CH-]SC | 1505 |
| H | COC(=O)CSC | COC(=O)[CH-]SC | 1506 |

Proton affinity

| substituent | molecule | product | proton affinity (kJ/mol) |
| --- | --- | --- | --- |
| cyano | N#CC(Br)NC(=O)c1ccccc1 | N#CC(Br)NC(=[OH+])c1ccccc1 | 842 |
| nitro | O=C(NC(Br)[N+](=O)[O-])c1ccccc1 | O=[N+]([O-])C(Br)NC(=[OH+])c1ccccc1 | 845 |
| fluoro | O=C(NC(F)Br)c1ccccc1 | [OH+]=C(NC(F)Br)c1ccccc1 | 856 |
| trifluoromethyl | O=C(NC(Br)C(F)(F)F)c1ccccc1 | [OH+]=C(NC(Br)C(F)(F)F)c1ccccc1 | 858 |
| chloro | O=C(NC(Cl)Br)c1ccccc1 | [OH+]=C(NC(Cl)Br)c1ccccc1 | 863 |
| bromo | O=C(NC(Br)Br)c1ccccc1 | [OH+]=C(NC(Br)Br)c1ccccc1 | 866 |
| hydroxy | O=C(NC(O)Br)c1ccccc1 | OC(Br)NC(=[OH+])c1ccccc1 | 870 |
| mercapto | O=C(NC(S)Br)c1ccccc1 | [OH+]=C(NC(S)Br)c1ccccc1 | 875 |
| formyl | O=CC(Br)NC(=O)c1ccccc1 | O=CC(Br)NC(=[OH+])c1ccccc1 | 876 |
| ethynyl | C#CC(Br)NC(=O)c1ccccc1 | C#CC(Br)NC(=[OH+])c1ccccc1 | 877 |
| H | O=C(NCBr)c1ccccc1 | [OH+]=C(NCBr)c1ccccc1 | 880 |
| methylthio | CSC(Br)NC(=O)c1ccccc1 | CSC(Br)NC(=[OH+])c1ccccc1 | 883 |
| methylsulfonyl | CS(=O)(=O)C(Br)NC(=O)c1ccccc1 | CS(=O)(=O)C(Br)NC(=[OH+])c1ccccc1 | 886 |
| vinyl | C=CC(Br)NC(=O)c1ccccc1 | C=CC(Br)NC(=[OH+])c1ccccc1 | 887 |
| carboxy | O=C(NC(Br)C(=O)O)c1ccccc1 | O=C(O)C(Br)NC(=[OH+])c1ccccc1 | 887 |
| hydroxymethyl | O=C(NC(Br)CO)c1ccccc1 | OCC(Br)NC(=[OH+])c1ccccc1 | 887 |
| acetyl | CC(=O)C(Br)NC(=O)c1ccccc1 | CC(=O)C(Br)NC(=[OH+])c1ccccc1 | 888 |
| amino | NC(Br)NC(=O)c1ccccc1 | NC(Br)NC(=[OH+])c1ccccc1 | 888 |
| methyl | CC(Br)NC(=O)c1ccccc1 | CC(Br)NC(=[OH+])c1ccccc1 | 889 |
| methoxycarbonyl | COC(=O)C(Br)NC(=O)c1ccccc1 | COC(=O)C(Br)NC(=[OH+])c1ccccc1 | 890 |
| ethyl | CCC(Br)NC(=O)c1ccccc1 | CCC(Br)NC(=[OH+])c1ccccc1 | 893 |
| isopropyl | CC(C)C(Br)NC(=O)c1ccccc1 | CC(C)C(Br)NC(=[OH+])c1ccccc1 | 895 |
| methoxy | COC(Br)NC(=O)c1ccccc1 | COC(Br)NC(=[OH+])c1ccccc1 | 896 |
| phenyl | O=C(NC(Br)c1ccccc1)c1ccccc1 | [OH+]=C(NC(Br)c1ccccc1)c1ccccc1 | 897 |
| cyclopropyl | O=C(NC(Br)C1CC1)c1ccccc1 | [OH+]=C(NC(Br)C1CC1)c1ccccc1 | 901 |
| tert-butyl | CC(C)(C)C(Br)NC(=O)c1ccccc1 | CC(C)(C)C(Br)NC(=[OH+])c1ccccc1 | 901 |
| benzyl | O=C(NC(Br)Cc1ccccc1)c1ccccc1 | [OH+]=C(NC(Br)Cc1ccccc1)c1ccccc1 | 903 |
| acetoxy | CC(=O)OC(Br)NC(=O)c1ccccc1 | CC(=O)OC(Br)NC(=[OH+])c1ccccc1 | 904 |
| carbamoyl | NC(=O)C(Br)NC(=O)c1ccccc1 | NC(=O)C(Br)NC(=[OH+])c1ccccc1 | 907 |
| aminomethyl | NCC(Br)NC(=O)c1ccccc1 | NCC(Br)NC(=[OH+])c1ccccc1 | 908 |
| dimethylamino | CN(C)C(Br)NC(=O)c1ccccc1 | CN(C)C(Br)NC(=[OH+])c1ccccc1 | 924 |
| acetamido | CC(=O)NC(Br)NC(=O)c1ccccc1 | CC(=O)NC(Br)NC(=[OH+])c1ccccc1 | 926 |